## Bonds broken and formed (calculated, gas phase, 298.15 K, bond dissociation enthalpies in kcal/mol, machine-learned potential, ±0.5 kcal/mol)

CC(=O)CC(=O)ON=CC#N + hydrogen ([H][H]) → N#CC=NO + CC(=O)CC=O
Broken: O-C in CC(=O)CC(=O)ON=CC#N 71.7, H-H in hydrogen ([H][H]) 104.1
Formed: O-H in N#CC=NO 84.8, C-H in CC(=O)CC=O 89.0
ΔH = 175.8 - 173.8 = 2.0 kcal/mol